## Conformers, computed (gas phase, atoms numbered as in the SMILES, hydrogens last, from a machine-learned potential, ±0.004 eV)

### CNC1CC[C@@H]2CCCC[C@H]2CC1

| conformer | shape | ΔE (eV) |
| --- | --- | --- |
| 1 | C1-N2-C3-C4 -167°; C5 on C6 equatorial; C12 on C11 equatorial | 0.000 |
| 2 | C1-N2-C3-C4 -171°; C5 on C6 equatorial; C12 on C11 equatorial | 0.000 |
| 3 | C1-N2-C3-C4 52°; C5 on C6 equatorial; C12 on C11 equatorial | 0.046 |
| 4 | C1-N2-C3-C4 -70°; C5 on C6 equatorial; C12 on C11 equatorial | 0.069 |
| 5 | C1-N2-C3-C4 70°; C5 on C6 equatorial; C12 on C11 equatorial | 0.106 |

### CN[C@H]1CC[C@H]2CCCC[C@H]2CC1

| conformer | shape | ΔE (eV) |
| --- | --- | --- |
| 1 | C1-N2-C3-C4 63°; C5 on C6 equatorial; C12 on C11 axial | 0.000 |
| 2 | C1-N2-C3-C4 79°; C5 on C6 axial; C12 on C11 equatorial | 0.032 |
| 3 | C1-N2-C3-C4 81°; C5 on C6 equatorial; C12 on C11 axial | 0.056 |
| 4 | C1-N2-C3-C4 72°; C5 on C6 axial; C12 on C11 equatorial | 0.067 |
| 5 | C1-N2-C3-C4 68°; C5 on C6 equatorial; C12 on C11 axial | 0.080 |